Proton affinities, calculated (gas phase, 298.15 K, from a machine-learned potential, ±0.5 kcal/mol):

**CC(C)CC=NCN**

ion formed,atom,proton affinity (kcal/mol)
CC(C)CC=[NH+]CN,N,230.4
CC(C)CC=NC[NH3+],N,219.8

**CC(C)CC=NCO**

ion formed,atom,proton affinity (kcal/mol)
CC(C)CC=[NH+]CO,N,224.5
CC(C)CC=NC[OH2+],O,190.7

**CC(C)CC=NCS**

ion formed,atom,proton affinity (kcal/mol)
CC(C)CC=[NH+]CS,N,223.7
CC(C)CC=NC[SH2+],S,192.8